Conformers, calculated (isolated molecules, atoms numbered as in the SMILES, hydrogens last, ±0.4 kJ/mol)

O=C(N[C@H]1O[C@@H]2CSCC[C@H]2C[C@@H]1NO)c1ccc[nH]1:

| conformer | shape | ΔE (kJ/mol) |
| --- | --- | --- |
| 1 | O1-C2-N3-C4 11°; C2-N3-C4-O5 135°; C12-C13-N14-O15 168°; C13-N14-O15-H35 95°; O1-C2-C16-C17 -176°; hydrogen bond O15-H···O1 1.93 Å | 0.0 |
| 2 | O1-C2-N3-C4 16°; C2-N3-C4-O5 90°; C12-C13-N14-O15 -64°; C13-N14-O15-H35 128°; O1-C2-C16-C17 180° | 5.0 |
| 3 | O1-C2-N3-C4 -1°; C2-N3-C4-O5 147°; C12-C13-N14-O15 48°; C13-N14-O15-H35 127°; O1-C2-C16-C17 -179° | 13.8 |
| 4 | O1-C2-N3-C4 6°; C2-N3-C4-O5 159°; C12-C13-N14-O15 79°; C13-N14-O15-H35 -130°; O1-C2-C16-C17 -178°; hydrogen bond N14-H···O1 2.08 Å | 24.2 |
| 5 | O1-C2-N3-C4 14°; C2-N3-C4-O5 161°; C12-C13-N14-O15 168°; C13-N14-O15-H35 127°; O1-C2-C16-C17 178° | 27.7 |

O=C(N[C@H]1OC[C@H](Br)S1)[C@H]1CCCc2ocnc21:

| conformer | shape | ΔE (kJ/mol) |
| --- | --- | --- |
| 1 | O1-C2-N3-C4 0°; C2-N3-C4-O5 116°; O1-C2-C10-C11 14°; hydrogen bond N3-H···N17 2.16 Å | 0.0 |
| 2 | O1-C2-N3-C4 1°; C2-N3-C4-O5 96°; O1-C2-C10-C11 28°; hydrogen bond N3-H···N17 1.99 Å | 0.9 |
| 3 | O1-C2-N3-C4 2°; C2-N3-C4-O5 111°; O1-C2-C10-C11 28°; hydrogen bond N3-H···N17 2.00 Å | 2.9 |
| 4 | O1-C2-N3-C4 -4°; C2-N3-C4-O5 -61°; O1-C2-C10-C11 13°; hydrogen bond N3-H···N17 2.16 Å | 9.4 |